## Computed conformers (gas phase, atoms numbered as in the SMILES, hydrogens last, ±0.4 kJ/mol)

### CC(C)(C)c1cc(Cl)cc(C=O)c1

conformer: shape | energy above the lowest (kJ/mol)
- 1: C1-C2-C5-C6 -180°; C9-C10-C11-O12 -180° | 0.0
- 2: C1-C2-C5-C6 0°; C9-C10-C11-O12 -180° | 0.3

### CC(C)(C)c1cc(N)cc(S(C)(=O)=O)c1

- 1: C1-C2-C5-C6 -1°; C6-C7-N8-H26 27°; C9-C10-S11-C12 -91° | 0.0
- 2: C1-C2-C5-C6 -118°; C6-C7-N8-H26 -27°; C9-C10-S11-C12 -90° | 1.2
- 3: C1-C2-C5-C6 -179°; C6-C7-N8-H26 -159°; C9-C10-S11-C12 -93° | 1.5
- 4: C1-C2-C5-C6 -33°; C6-C7-N8-H26 -158°; C9-C10-S11-C12 88° | 2.7

### CC(C)(C)c1cc(S)cc(S(C)(=O)=O)c1

- 1: C1-C2-C5-C6 -120°; C6-C7-S8-H26 178°; C9-C10-S11-C12 -89° | 0.0
- 2: C1-C2-C5-C6 -59°; C6-C7-S8-H26 -172°; C9-C10-S11-C12 92° | 0.2
- 3: C1-C2-C5-C6 1°; C6-C7-S8-H26 4°; C9-C10-S11-C12 -86° | 1.2
- 4: C1-C2-C5-C6 -179°; C6-C7-S8-H26 7°; C9-C10-S11-C12 -89° | 1.5

### CC(C)c1cc(Br)cc(N(C)C)c1

- 1: C1-C2-C4-C5 62°; C8-C9-N10-C11 162° | 0.0
- 2: C1-C2-C4-C5 -116°; C8-C9-N10-C11 -17° | 0.3
- 3: C1-C2-C4-C5 -112°; C8-C9-N10-C11 165° | 0.4

### CC(C)c1cc(C#N)cc(C=O)c1

- 1: C1-C2-C4-C5 118°; C9-C10-C11-O12 -180° | 0.0
- 2: C1-C2-C4-C5 -62°; C9-C10-C11-O12 -180° | 0.1

### CC(C)c1cc(C(C)(C)C)cc(C(C)(C)C)c1

- 1: C1-C2-C4-C5 -59°; C5-C6-C7-C8 1°; C11-C12-C13-C14 -179° | 0.0
- 2: C1-C2-C4-C5 -150°; C5-C6-C7-C8 0°; C11-C12-C13-C14 -3° | 1.0
- 3: C1-C2-C4-C5 156°; C5-C6-C7-C8 -179°; C11-C12-C13-C14 -121° | 1.9